Computed conformers of CC(=O)N[C@@H]1CC[C@H]1C1CC1 (gas phase, atoms numbered as in the SMILES, hydrogens last, ±0.004 eV)

conformer: shape | energy above the lowest (eV)
- 1: C1-C2-N4-C5 178°; C2-N4-C5-C6 -138°; C7-C8-C9-C10 67° | 0.000
- 2: C1-C2-N4-C5 178°; C2-N4-C5-C6 -133°; C7-C8-C9-C10 -93° | 0.024
- 3: C1-C2-N4-C5 176°; C2-N4-C5-C6 57°; C7-C8-C9-C10 -165° | 0.037
- 4: C1-C2-N4-C5 -179°; C2-N4-C5-C6 -166°; C7-C8-C9-C10 -36° | 0.042